Electron affinities of radicals (calculated, gas phase, 298.15 K, machine-learned potential, ±2 kJ/mol):

radical                             anion                                electron affinity (kJ/mol)
[CH2]S(=O)(=O)C(=O)C=CC(O)C(C)(C)C  [CH2-]S(=O)(=O)C(=O)C=CC(O)C(C)(C)C  261.4
C[C](C)C(=O)C=CC(O)B(O)O            C[C-](C)C(=O)C=CC(O)B(O)O            225.1
CC(C)C(=O)C=CC(O)B([O])O            CC(C)C(=O)C=CC(O)B([O-])O            347.8
CC([O])C=CC(=O)C#N                  CC([O-])C=CC(=O)C#N                  281.5
CC([O])C=CC(=O)Cl                   CC([O-])C=CC(=O)Cl                   271.7
CC([O])C=CC(=O)P(C)C                CC([O-])C=CC(=O)P(C)C                259.8